A relaxed molecule, calculated positions (Å). Atoms in no particular order

atom x y z
C1 1.56 0.19 -1.09
H2 0.87 1.10 0.81
O3 -0.70 -1.85 2.79
H4 -2.76 0.37 1.04
H5 -0.22 -1.65 -0.02
H6 0.16 1.36 -2.25
C7 -0.07 -0.74 0.55
S8 -0.90 -0.62 2.09
H9 -2.86 -1.42 1.05
H10 2.62 0.26 -0.83
H11 -3.16 -0.49 2.55
O12 -0.55 0.63 2.70
C13 1.20 1.40 -1.94
H14 1.41 2.33 -1.41
O15 1.29 -1.01 -1.77
H16 1.77 -0.99 -2.60
Cl17 2.19 1.41 -3.43
C18 -2.60 -0.53 1.62
C19 0.76 0.23 0.17

SMILES: CS(=O)(=O)/C=C/[C@@H](O)CCl